**Bond strengths, calculated (isolated molecules, 298.15 K, from a machine-learned potential, ±0.03 eV)**

COC(=O)c1ccc2nc(NC(C)=O)[nH]c2c1

| bond | radicals formed | bond dissociation enthalpy (eV) |
| --- | --- | --- |
| C-N | COC(=O)c1ccc2nc([NH])[nH]c2c1 + C[C]=O (acetyl radical) | 3.650 |
| C-O | [CH3] (methyl radical) + CC(=O)Nc1nc2ccc(C([O])=O)cc2[nH]1 | 3.767 |
| C-C | COC(=O)c1ccc2nc(N[C]=O)[nH]c2c1 + [CH3] (methyl radical) | 3.979 |
| N-H | COC(=O)c1ccc2nc([N]C(C)=O)[nH]c2c1 + [H] (hydrogen atom) | 4.216 |
| N-H | COC(=O)c1ccc2c(c1)[N]C(NC(C)=O)=N2 + [H] (hydrogen atom) | 4.216 |
| C-H | [CH2]C(=O)Nc1nc2ccc(C(=O)OC)cc2[nH]1 + [H] (hydrogen atom) | 4.241 |
| C-H | [CH2]OC(=O)c1ccc2nc(NC(C)=O)[nH]c2c1 + [H] (hydrogen atom) | 4.294 |
| C-O | C[O] (methoxy radical) + CC(=O)Nc1nc2ccc([C]=O)cc2[nH]1 | 4.336 |
| C-C | CO[C]=O + CC(=O)Nc1nc2cc[c]cc2[nH]1 | 4.739 |
| C-H | COC(=O)c1[c]cc2nc(NC(C)=O)[nH]c2c1 + [H] (hydrogen atom) | 4.939 |
| C-H | COC(=O)c1c[c]c2nc(NC(C)=O)[nH]c2c1 + [H] (hydrogen atom) | 4.974 |
| C-H | COC(=O)c1[c]c2[nH]c(NC(C)=O)nc2cc1 + [H] (hydrogen atom) | 4.976 |
| C-N | COC(=O)c1ccc2n[c][nH]c2c1 + CC([NH])=O | 5.278 |

COC(=O)c1ccc2nc(S(C)(=O)=O)[nH]c2c1

| bond | radicals formed | bond dissociation enthalpy (eV) |
| --- | --- | --- |
| C-S | COC(=O)c1ccc2nc([S](=O)=O)[nH]c2c1 + [CH3] (methyl radical) | 3.236 |
| C-S | COC(=O)c1ccc2n[c][nH]c2c1 + C[S](=O)=O | 3.588 |
| C-O | [CH3] (methyl radical) + CS(=O)(=O)c1nc2ccc(C([O])=O)cc2[nH]1 | 3.816 |
| C-H | [CH2]OC(=O)c1ccc2nc(S(C)(=O)=O)[nH]c2c1 + [H] (hydrogen atom) | 4.307 |
| C-O | C[O] (methoxy radical) + CS(=O)(=O)c1nc2ccc([C]=O)cc2[nH]1 | 4.370 |
| N-H | COC(=O)c1ccc2c(c1)[N]C(S(C)(=O)=O)=N2 + [H] (hydrogen atom) | 4.497 |
| C-H | [CH2]S(=O)(=O)c1nc2ccc(C(=O)OC)cc2[nH]1 + [H] (hydrogen atom) | 4.547 |
| C-C | CO[C]=O + CS(=O)(=O)c1nc2cc[c]cc2[nH]1 | 4.701 |
| C-H | COC(=O)c1[c]cc2nc(S(C)(=O)=O)[nH]c2c1 + [H] (hydrogen atom) | 4.952 |
| C-H | COC(=O)c1[c]c2[nH]c(S(C)(=O)=O)nc2cc1 + [H] (hydrogen atom) | 4.992 |
| C-H | COC(=O)c1c[c]c2nc(S(C)(=O)=O)[nH]c2c1 + [H] (hydrogen atom) | 4.993 |

COC(=O)c1ccc2nc(S)[nH]c2c1

| bond | radicals formed | bond dissociation enthalpy (eV) |
| --- | --- | --- |
| S-H | COC(=O)c1ccc2nc([S])[nH]c2c1 + [H] (hydrogen atom) | 3.472 |
| C-O | [CH3] (methyl radical) + [O]C(=O)c1ccc2nc(S)[nH]c2c1 | 3.786 |
| C-S | COC(=O)c1ccc2n[c][nH]c2c1 + [SH] (sulfanyl radical) | 3.994 |
| N-H | COC(=O)c1ccc2c(c1)[N]C(S)=N2 + [H] (hydrogen atom) | 4.121 |
| C-H | [CH2]OC(=O)c1ccc2nc(S)[nH]c2c1 + [H] (hydrogen atom) | 4.298 |
| C-O | C[O] (methoxy radical) + O=[C]c1ccc2nc(S)[nH]c2c1 | 4.352 |
| C-C | CO[C]=O + Sc1nc2cc[c]cc2[nH]1 | 4.736 |
| C-H | COC(=O)c1[c]cc2nc(S)[nH]c2c1 + [H] (hydrogen atom) | 4.945 |
| C-H | COC(=O)c1[c]c2[nH]c(S)nc2cc1 + [H] (hydrogen atom) | 4.979 |
| C-H | COC(=O)c1c[c]c2nc(S)[nH]c2c1 + [H] (hydrogen atom) | 4.983 |